**Heats of reaction, calculated (gas phase, 298.15 K, ±0.03 eV)**

reaction: heat of reaction (eV)
- CCCN + NCCC(=O)O ⇌ CCCNC(=O)CCN + O (water): -0.315
- CCCNC(=O)CC(N)Cl + Cl (hydrogen chloride) ⇌ CCCNC(=O)CCN + ClCl (chlorine): 1.484
- O=C(Nc1cnc(F)cc1C=NO)C12CCNCC1COCC2Cl + Cl (hydrogen chloride) ⇌ O=C(Nc1cnc(F)cc1C=NO)C12CCNCC1COCC2 + ClCl (chlorine): 1.045
- Nc1cnc(F)cc1C=NO + O=C(O)C12CCNCC1COCC2 ⇌ O=C(Nc1cnc(F)cc1C=NO)C12CCNCC1COCC2 + O (water): -0.166
- O=CCSSCc1sccc1[N+](=O)[O-] + O (water) ⇌ O=CCSSCc1cccs1 + O[N+](=O)[O-] (nitric acid): 1.250
- CN=CCSSCc1cccs1 + O (water) ⇌ O=CCSSCc1cccs1 + CN (methylamine): 0.245
- C=CC1CCN(CC)CC1 ⇌ C=CC1CCN(C=C)CC1 + [H][H] (hydrogen): 1.095
- C=CN1CCC(C(C)Br)CC1 ⇌ C=CC1CCN(C=C)CC1 + Br (hydrogen bromide): 0.826
- N#Cc1c[nH]c2cc(S)c([N+](=O)[O-])cc12 + O (water) ⇌ N#Cc1c[nH]c2cc(S)ccc12 + O[N+](=O)[O-] (nitric acid): 1.137
- N#Cc1c[nH]c2cc(S)cc([N+](=O)[O-])c12 + O (water) ⇌ N#Cc1c[nH]c2cc(S)ccc12 + O[N+](=O)[O-] (nitric acid): 1.073
- CC1CN(Br)CCO1 + NC=O (formamide) ⇌ NC(=O)C1CN(Br)CCO1 + C (methane): -0.326
- NC(=O)C1CN(Br)C(Cl)CO1 + Cl (hydrogen chloride) ⇌ NC(=O)C1CN(Br)CCO1 + ClCl (chlorine): 1.345